## Bond dissociation enthalpies, computed (isolated molecules, 298.15 K, from a machine-learned potential, ±0.5 kcal/mol)

### CC1CCCCC2OC12

bond,radicals formed,bond dissociation enthalpy (kcal/mol)
C-H,[CH2]C1CCCCC2OC12 + [H] (hydrogen atom),102.0
C-H,CC1CCCCC2O[C]12 + [H] (hydrogen atom),100.3
C-H,CC1CCCC[C]2OC21 + [H] (hydrogen atom),100.2
C-H,CC1CC[CH]CC2OC12 + [H] (hydrogen atom),98.5
C-H,CC1[CH]CCCC2OC12 + [H] (hydrogen atom),98.4
C-H,CC1C[CH]CCC2OC12 + [H] (hydrogen atom),98.2
C-H,CC1CCC[CH]C2OC12 + [H] (hydrogen atom),95.4
C-H,C[C]1CCCCC2OC12 + [H] (hydrogen atom),93.5
C-C,[CH3] (methyl radical) + [CH]1CCCCC2OC12,84.6

### CC1CCCCCC1

bond,radicals formed,bond dissociation enthalpy (kcal/mol)
C-H,[CH2]C1CCCCCC1 + [H] (hydrogen atom),101.5
C-H,CC1[CH]CCCCC1 + [H] (hydrogen atom),96.4
C-H,CC1C[CH]CCCC1 + [H] (hydrogen atom),95.8
C-H,CC1CC[CH]CCC1 + [H] (hydrogen atom),95.6
C-H,C[C]1CCCCCC1 + [H] (hydrogen atom),94.3
C-C,[CH3] (methyl radical) + [CH]1CCCCCC1,85.7